Bond dissociation enthalpies of COC(Cc1ccc(OC)cc1)=NCC(F)(F)F, calculated (isolated molecules, 298.15 K, ±3 kJ/mol)

bond: radicals formed; bond dissociation enthalpy (kJ/mol)
C-O: methyl radical, [CH3] + COc1ccc(CC([O])=NCC(F)(F)F)cc1; 307
C-O: methoxy radical, C[O] + COc1ccc(C[C]=NCC(F)(F)F)cc1; 411
C-C: CO[C]=NCC(F)(F)F + [CH2]c1ccc(OC)cc1; 347
C-C: [CH2]C(=NCC(F)(F)F)OC + COc1cc[c]cc1; 408
C-O: COC(Cc1cc[c]cc1)=NCC(F)(F)F + methoxy radical, C[O]; 427
C-O: COC(Cc1ccc([O])cc1)=NCC(F)(F)F + methyl radical, [CH3]; 273
C-N: COC(=[N])Cc1ccc(OC)cc1 + [CH2]C(F)(F)F; 346
C-C: [CH2]N=C(Cc1ccc(OC)cc1)OC + F[C](F)F; 377
C-F: COC(Cc1ccc(OC)cc1)=NC[C](F)F + fluorine atom, [F]; 537
C-H: [CH2]OC(Cc1ccc(OC)cc1)=NCC(F)(F)F + hydrogen atom, [H]; 416
C-H: COC([CH]c1ccc(OC)cc1)=NCC(F)(F)F + hydrogen atom, [H]; 358
C-H: COC(Cc1[c]cc(OC)cc1)=NCC(F)(F)F + hydrogen atom, [H]; 471
C-H: COC(Cc1c[c]c(OC)cc1)=NCC(F)(F)F + hydrogen atom, [H]; 471
C-H: [CH2]Oc1ccc(CC(=NCC(F)(F)F)OC)cc1 + hydrogen atom, [H]; 409
C-H: COC(Cc1ccc(OC)cc1)=N[CH]C(F)(F)F + hydrogen atom, [H]; 379